**Electron affinities of radicals (computed, isolated molecules, 298.15 K, machine-learned potential, ±0.02 eV)**

{"radical": "[CH2]C(=O)c1cccc(CN)n1", "anion": "[CH2-]C(=O)c1cccc(CN)n1", "electron_affinity_ev": 2.122}
{"radical": "CC(=O)c1cccc(C[NH])n1", "anion": "CC(=O)c1cccc(C[NH-])n1", "electron_affinity_ev": 1.349}
{"radical": "[CH2]C(=O)c1cccc(CO)n1", "anion": "[CH2-]C(=O)c1cccc(CO)n1", "electron_affinity_ev": 2.253}
{"radical": "CC(=O)c1cccc(C[O])n1", "anion": "CC(=O)c1cccc(C[O-])n1", "electron_affinity_ev": 2.439}
{"radical": "[CH2]C(=O)c1cccc(F)n1", "anion": "[CH2-]C(=O)c1cccc(F)n1", "electron_affinity_ev": 2.208}
{"radical": "[CH2]C(=O)c1cccc(N)n1", "anion": "[CH2-]C(=O)c1cccc(N)n1", "electron_affinity_ev": 1.949}
{"radical": "CC(=O)c1cccc([NH])n1", "anion": "CC(=O)c1cccc([NH-])n1", "electron_affinity_ev": 2.348}
{"radical": "[CH2]C(=O)c1cccc(S(C)(=O)=O)n1", "anion": "[CH2-]C(=O)c1cccc(S(C)(=O)=O)n1", "electron_affinity_ev": 2.510}
{"radical": "[CH2]S(=O)(=O)c1cccc(C(C)=O)n1", "anion": "[CH2-]S(=O)(=O)c1cccc(C(C)=O)n1", "electron_affinity_ev": 2.640}
{"radical": "[CH2]C(=O)c1cccc(S)n1", "anion": "[CH2-]C(=O)c1cccc(S)n1", "electron_affinity_ev": 2.177}
{"radical": "CC(=O)c1cccc([S])n1", "anion": "CC(=O)c1cccc([S-])n1", "electron_affinity_ev": 2.900}
{"radical": "[CH2]C(=O)c1cccc([N+](=O)[O-])n1", "anion": "[CH2-]C(=O)c1cccc([N+](=O)[O-])n1", "electron_affinity_ev": 2.479}
{"radical": "CC(C)(C)c1cccc(C([NH])=O)n1", "anion": "CC(C)(C)c1cccc(C([NH-])=O)n1", "electron_affinity_ev": 2.963}
{"radical": "CC(C)(C)c1cccc(C[NH])n1", "anion": "CC(C)(C)c1cccc(C[NH-])n1", "electron_affinity_ev": 1.030}